Bond dissociation enthalpies (calculated, gas phase, 298.15 K, ±2 kJ/mol)

C=C(C)C(N)(O)CP(C)C:

| bond | radicals formed | bond dissociation enthalpy (kJ/mol) |
| --- | --- | --- |
| C-H | [CH]=C(C)C(N)(O)CP(C)C + [H] | 470.1 |
| O-H | C=C(C)C(N)([O])CP(C)C + [H] | 444.8 |
| N-H | C=C(C)C([NH])(O)CP(C)C + [H] | 429.6 |
| C-C | C=[C]C(N)(O)CP(C)C + [CH3] | 421.2 |
| C-H | [CH2]P(C)CC(N)(O)C(=C)C + [H] | 411.1 |
| C-H | C=C(C)C(N)(O)[CH]P(C)C + [H] | 409.2 |
| C-C | C=[C]C + CP(C)C[C](N)O | 389.7 |
| C-H | [CH2]C(=C)C(N)(O)CP(C)C + [H] | 371.1 |
| C-O | C=C(C)[C](N)CP(C)C + [OH] | 337.5 |
| C-P | [CH2]C(N)(O)C(=C)C + C[P]C | 314.1 |
| C-P | C=C(C)C(N)(O)C[P]C + [CH3] | 313.7 |
| C-N | C=C(C)[C](O)CP(C)C + [NH2] | 309.0 |
| C-C | C=C(C)[C](N)O + [CH2]P(C)C | 283.4 |

C1Cc2n[nH]nc2CS1:

| bond | radicals formed | bond dissociation enthalpy (kJ/mol) |
| --- | --- | --- |
| N-H | C1CC2=N[N]N=C2CS1 + [H] | 445.1 |
| C-H | [CH]1Cc2n[nH]nc2CS1 + [H] | 393.1 |
| C-H | [CH]1CSCc2n[nH]nc21 + [H] | 378.4 |
| C-H | [CH]1SCCc2n[nH]nc21 + [H] | 352.2 |

CS(=O)(=O)C1CCC(O)CC1:

| bond | radicals formed | bond dissociation enthalpy (kJ/mol) |
| --- | --- | --- |
| O-H | CS(=O)(=O)C1CCC([O])CC1 + [H] | 444.8 |
| C-H | [CH2]S(=O)(=O)C1CCC(O)CC1 + [H] | 436.5 |
| C-H | CS(=O)(=O)C1C[CH]C(O)CC1 + [H] | 419.7 |
| C-H | CS(=O)(=O)C1[CH]CC(O)CC1 + [H] | 412.0 |
| C-H | CS(=O)(=O)[C]1CCC(O)CC1 + [H] | 406.4 |
| C-O | CS(=O)(=O)C1CC[CH]CC1 + [OH] | 402.0 |
| C-H | CS(=O)(=O)C1CC[C](O)CC1 + [H] | 395.4 |
| C-S | C[S](=O)=O + OC1CC[CH]CC1 | 302.5 |
| C-S | [CH3] + O=[S](=O)C1CCC(O)CC1 | 297.9 |

CSCC(N)CS(C)(=O)=O:

| bond | radicals formed | bond dissociation enthalpy (kJ/mol) |
| --- | --- | --- |
| C-H | [CH2]S(=O)(=O)CC(N)CSC + [H] | 436.2 |
| C-H | CSCC(N)[CH]S(C)(=O)=O + [H] | 421.3 |
| N-H | CSCC([NH])CS(C)(=O)=O + [H] | 419.3 |
| C-H | [CH2]SCC(N)CS(C)(=O)=O + [H] | 393.5 |
| C-H | CS[CH]C(N)CS(C)(=O)=O + [H] | 388.4 |
| C-H | CSC[C](N)CS(C)(=O)=O + [H] | 372.3 |
| C-N | CSC[CH]CS(C)(=O)=O + [NH2] | 356.7 |
| C-C | CSC[CH]N + [CH2]S(C)(=O)=O | 354.6 |
| C-S | C[S] + [CH2]C(N)CS(C)(=O)=O | 313.0 |
| C-S | [CH3] + CS(=O)(=O)CC(N)C[S] | 309.4 |
| C-S | [CH2]C(N)CSC + C[S](=O)=O | 304.0 |
| C-S | CSCC(N)C[S](=O)=O + [CH3] | 302.2 |
| C-C | [CH2]SC + CS(=O)(=O)C[CH]N | 302.0 |